Enthalpies of isomers (calculated, gas phase, 298.15 K):

**C12H16O2Si (±0.03 eV)**

isomer: relative enthalpy (eV)
COc1ccc([C@@H]2CC[C@H]([SiH3])C2=O)cc1: 0.000
C=C/C=C(\C(=O)c1ccco1)[Si](C)(C)C: 0.025
C=C[C@@H](O/C=C/[SiH3])c1ccc(OC)cc1: 1.565

**C7H13NO2 (±0.009 eV)**

NC[C@@H]1CCC(=O)[C@H](O)C1: 0.000
NC[C@@H]1CCC(=O)[C@@H](O)C1: 0.058

**C16H23N3OS3 (±0.014 eV)**

CC(=O)N(CS[C@@H]1C[C@@H]2SCNC[C@H]2CS1)c1ccccc1N: 0.000
CC(=O)N(CS[C@@H]1C[C@H]2SCNC[C@H]2CS1)c1ccccc1N: 0.042
CC(=O)N(CS[C@@H]1C[C@H]2SCNC[C@@H]2CS1)c1ccccc1N: 0.091
CC(=O)N(CS[C@@H]1C[C@@H]2SCNC[C@@H]2CS1)c1ccccc1N: 0.216

**C11H12O2S (±0.01 eV)**

C=C(C)/C(O)=C/C(=O)Cc1cccs1: 0.000
C=C(C)/C(O)=C\C(=O)Cc1cccs1: 0.587

**C15H11N5O2 (±0.014 eV)**

COC(=O)c1ccnnc1/N=C/c1ccc2ncccc2n1: 0.000
COC(=O)c1ccnnc1/N=C\c1ccc2ncccc2n1: 0.212

**C12H14O2 (±0.03 eV)**

C=C(C)[C@@H](CC(=O)O)c1ccccc1: 0.000
C=CC[C@@H](CC(=O)O)c1ccccc1: 0.138
O=C(O)[C@@H](c1ccccc1)C1CCC1: 0.326

**C11H18ClN5S (±0.012 eV)**

NC[C@@H]1CCC[C@](NN)(Sc2ccc(Cl)cn2)N1: 0.000
NC[C@@H]1CCC[C@@](NN)(Sc2ccc(Cl)cn2)N1: 0.210

**C7H12O2S2 (±0.02 eV)**

C[C@@H]1CS[C@H](C=O)S[C@H]1CO: 0.000
C1CSCS[C@@H]2OOC[C@@H]2C1: 2.684